## Conformers (computed, isolated molecules, atoms numbered as in the SMILES, hydrogens last, ±0.004 eV)

### CSc1nc(Sc2cc(Cl)cnn2)c(C=O)o1

conformer: shape | relative energy (eV)
- 1: C1-S2-C3-N4 -2°; N4-C5-S6-C7 135°; C5-S6-C7-C8 150°; C5-C14-C15-O16 0° | 0.000
- 2: C1-S2-C3-N4 1°; N4-C5-S6-C7 18°; C5-S6-C7-C8 44°; C5-C14-C15-O16 -3° | 0.006
- 3: C1-S2-C3-N4 2°; N4-C5-S6-C7 -103°; C5-S6-C7-C8 162°; C5-C14-C15-O16 -178° | 0.024
- 4: C1-S2-C3-N4 0°; N4-C5-S6-C7 104°; C5-S6-C7-C8 -157°; C5-C14-C15-O16 179° | 0.024
- 5: C1-S2-C3-N4 -176°; N4-C5-S6-C7 104°; C5-S6-C7-C8 -156°; C5-C14-C15-O16 179° | 0.061

### CSc1nc([N+](=O)[O-])c(C=O)cc1CC1CC1

- 1: C1-S2-C3-N4 0°; N4-C5-N6-O7 42°; C5-C9-C10-O11 -174°; C12-C13-C14-C15 -4°; C13-C14-C15-C16 83° | 0.000
- 2: C1-S2-C3-N4 -2°; N4-C5-N6-O7 -137°; C5-C9-C10-O11 -175°; C12-C13-C14-C15 -96°; C13-C14-C15-C16 84° | 0.018
- 3: C1-S2-C3-N4 1°; N4-C5-N6-O7 44°; C5-C9-C10-O11 -175°; C12-C13-C14-C15 89°; C13-C14-C15-C16 28° | 0.053

### CSc1nc([Si](C)(C)[C@@H](Br)C(C)C)nnc1Cl

- 1: C1-S2-C3-N4 0°; N4-C5-Si6-C7 63°; C5-Si6-C9-Br10 164°; Si6-C9-C11-C12 177° | 0.000
- 2: C1-S2-C3-N4 0°; N4-C5-Si6-C7 38°; C5-Si6-C9-Br10 -171°; Si6-C9-C11-C12 177° | 0.005
- 3: C1-S2-C3-N4 -1°; N4-C5-Si6-C7 -156°; C5-Si6-C9-Br10 -50°; Si6-C9-C11-C12 -62° | 0.008
- 4: C1-S2-C3-N4 0°; N4-C5-Si6-C7 166°; C5-Si6-C9-Br10 -177°; Si6-C9-C11-C12 77° | 0.021
- 5: C1-S2-C3-N4 0°; N4-C5-Si6-C7 -143°; C5-Si6-C9-Br10 -175°; Si6-C9-C11-C12 76° | 0.022

### CSc1nc([Si@@](C)(CN)[C@@H](OC(F)(F)F)SC)no1

- 1: C1-S2-C3-N4 178°; N4-C5-Si6-C7 70°; C5-Si6-C8-N9 178°; Si6-C8-N9-H28 177°; C5-Si6-C10-O11 168° | 0.000
- 2: C1-S2-C3-N4 -1°; N4-C5-Si6-C7 139°; C5-Si6-C8-N9 56°; Si6-C8-N9-H28 73°; C5-Si6-C10-O11 99° | 0.017
- 3: C1-S2-C3-N4 0°; N4-C5-Si6-C7 -170°; C5-Si6-C8-N9 -69°; Si6-C8-N9-H28 170°; C5-Si6-C10-O11 61° | 0.021
- 4: C1-S2-C3-N4 2°; N4-C5-Si6-C7 59°; C5-Si6-C8-N9 -176°; Si6-C8-N9-H28 -165°; C5-Si6-C10-O11 -54° | 0.021
- 5: C1-S2-C3-N4 -1°; N4-C5-Si6-C7 -176°; C5-Si6-C8-N9 -170°; Si6-C8-N9-H28 -57°; C5-Si6-C10-O11 63° | 0.034

### CSc1nc([Si@@](C)(CN)[C@H](OC(F)(F)F)SC)no1

- 1: C1-S2-C3-N4 2°; N4-C5-Si6-C7 46°; C5-Si6-C8-N9 64°; Si6-C8-N9-H28 -70°; C5-Si6-C10-O11 136° | 0.000
- 2: C1-S2-C3-N4 -1°; N4-C5-Si6-C7 34°; C5-Si6-C8-N9 -56°; Si6-C8-N9-H28 74°; C5-Si6-C10-O11 -174° | 0.009
- 3: C1-S2-C3-N4 2°; N4-C5-Si6-C7 50°; C5-Si6-C8-N9 177°; Si6-C8-N9-H28 -170°; C5-Si6-C10-O11 78° | 0.041
- 4: C1-S2-C3-N4 0°; N4-C5-Si6-C7 170°; C5-Si6-C8-N9 58°; Si6-C8-N9-H28 73°; C5-Si6-C10-O11 -167° | 0.042
- 5: C1-S2-C3-N4 -1°; N4-C5-Si6-C7 -178°; C5-Si6-C8-N9 158°; Si6-C8-N9-H28 -79°; C5-Si6-C10-O11 57° | 0.045

### CSc1nc2c(c(SC)c1S(C)(=O)=O)[C@@H](/C=N\c1ccccc1)C2

- 1: C1-S2-C3-N4 7°; C6-C7-S8-C9 87°; C7-C10-S11-C12 -77°; C6-C15-C16-N17 -131°; C16-N17-C18-C19 -109° | 0.000
- 2: C1-S2-C3-N4 12°; C6-C7-S8-C9 94°; C7-C10-S11-C12 -82°; C6-C15-C16-N17 39°; C16-N17-C18-C19 91° | 0.050
- 3: C1-S2-C3-N4 -1°; C6-C7-S8-C9 -91°; C7-C10-S11-C12 74°; C6-C15-C16-N17 49°; C16-N17-C18-C19 -90° | 0.064
- 4: C1-S2-C3-N4 -7°; C6-C7-S8-C9 -136°; C7-C10-S11-C12 116°; C6-C15-C16-N17 47°; C16-N17-C18-C19 -87° | 0.072
- 5: C1-S2-C3-N4 14°; C6-C7-S8-C9 -129°; C7-C10-S11-C12 -104°; C6-C15-C16-N17 -137°; C16-N17-C18-C19 72° | 0.082